**Computed deprotonation enthalpies (gas phase, 298.15 K, ±0.5 kcal/mol)**

**C=CS(=O)(=O)CC**

ion formed          atom  deprotonation enthalpy (kcal/mol)
C=CS(=O)(=O)[CH-]C  C     366.3

**C=CS(=O)(=O)CCCN**

ion formed            atom  deprotonation enthalpy (kcal/mol)
C=CS(=O)(=O)[CH-]CCN  C     362.1
C=CS(=O)(=O)CCC[NH-]  N     379.0